## Computed interaction energies (isolated molecules, molecules kept rigid in the shapes that they have in contact, zero with the same shapes far apart, ±0.4 kJ/mol)

### bromide, [Br-] and chlorobenzene, Clc1ccccc1, Br···C

distance (Å): energy (kJ/mol)
3.21: -33.9
3.41: -42.8
3.61: -44.9
3.81: -43.6
4.01: -40.8
4.31: -35.4
4.61: -30.3
5.11: -23.2
5.61: -18.1
6.61: -11.3
7.61: -7.7
9.61: -4.5

### [C-]#[N+]CC(C)C and water, O, C···H

1.76: -9.7
1.96: -19.3
2.16: -21.4
2.36: -20.2
2.56: -17.9
2.86: -14.1
3.16: -10.9
3.66: -7.1
4.16: -4.8
5.16: -2.5
6.16: -1.4
8.16: -0.7

### C=CCN=C=O and uracil, O=c1cc[nH]c(=O)[nH]1, O···H

1.56: -15.4
1.76: -36.9
1.96: -41.5
2.16: -39.0
2.36: -34.1
2.66: -26.4
2.96: -20.0
3.46: -12.7
3.96: -8.5
4.96: -4.2
5.96: -2.4
7.96: -1.1